## Conformers, computed (isolated molecules, atoms numbered as in the SMILES, hydrogens last, from a machine-learned potential, ±0.1 kcal/mol)

### O=C(O)C[C@@H](O)/C=C/C(=O)[C@@H]1CO1

conformer: shape | relative energy (kcal/mol)
- 1: O1-C2-O3-H14 -1°; O1-C2-C4-C5 -10°; C2-C4-C5-O6 62°; C4-C5-O6-H18 -63°; C4-C5-C7-C8 -125°; hydrogen bond O6-H···O1 2.09 Å | 0.00
- 2: O1-C2-O3-H14 -1°; O1-C2-C4-C5 -9°; C2-C4-C5-O6 61°; C4-C5-O6-H18 -62°; C4-C5-C7-C8 109°; hydrogen bond O6-H···O1 2.08 Å | 1.27
- 3: O1-C2-O3-H14 1°; O1-C2-C4-C5 20°; C2-C4-C5-O6 -61°; C4-C5-O6-H18 57°; C4-C5-C7-C8 115°; hydrogen bond O6-H···O1 2.05 Å | 1.82
- 4: O1-C2-O3-H14 -1°; O1-C2-C4-C5 -6°; C2-C4-C5-O6 60°; C4-C5-O6-H18 -64°; C4-C5-C7-C8 19°; hydrogen bond O6-H···O1 2.09 Å | 4.64
- 5: O1-C2-O3-H14 1°; O1-C2-C4-C5 -117°; C2-C4-C5-O6 -74°; C4-C5-O6-H18 50°; C4-C5-C7-C8 -125° | 5.27

### O=C(O)C[C@@H](O)/C=C/C(=O)[C@H]1CO1

- 1: O1-C2-O3-H14 -1°; O1-C2-C4-C5 -12°; C2-C4-C5-O6 62°; C4-C5-O6-H18 -61°; C4-C5-C7-C8 -120°; hydrogen bond O6-H···O1 2.07 Å | 0.00
- 2: O1-C2-O3-H14 2°; O1-C2-C4-C5 22°; C2-C4-C5-O6 -62°; C4-C5-O6-H18 59°; C4-C5-C7-C8 8°; hydrogen bond O6-H···O1 2.07 Å | 1.79
- 3: O1-C2-O3-H14 -1°; O1-C2-C4-C5 -11°; C2-C4-C5-O6 62°; C4-C5-O6-H18 -62°; C4-C5-C7-C8 -123°; hydrogen bond O6-H···O1 2.08 Å | 2.09
- 4: O1-C2-O3-H14 -1°; O1-C2-C4-C5 -5°; C2-C4-C5-O6 59°; C4-C5-O6-H18 -64°; C4-C5-C7-C8 13°; hydrogen bond O6-H···O1 2.09 Å | 4.24
- 5: O1-C2-O3-H14 1°; O1-C2-C4-C5 16°; C2-C4-C5-O6 -62°; C4-C5-O6-H18 60°; C4-C5-C7-C8 109°; hydrogen bond O6-H···O1 2.10 Å | 5.01

### O=C(O)C[C@@H](O)/C=C\C(=O)[C@H]1CO1

- 1: O1-C2-O3-H14 1°; O1-C2-C4-C5 11°; C2-C4-C5-O6 -61°; C4-C5-O6-H18 58°; C4-C5-C7-C8 84°; hydrogen bond O6-H···O1 2.09 Å | 0.00
- 2: O1-C2-O3-H14 -178°; O1-C2-C4-C5 141°; C2-C4-C5-O6 65°; C4-C5-O6-H18 -168°; C4-C5-C7-C8 173°; hydrogen bond O3-H···O6 1.79 Å; hydrogen bond O6-H···O10 1.88 Å | 1.47
- 3: O1-C2-O3-H14 1°; O1-C2-C4-C5 10°; C2-C4-C5-O6 -61°; C4-C5-O6-H18 57°; C4-C5-C7-C8 82°; hydrogen bond O6-H···O1 2.09 Å | 2.35
- 4: O1-C2-O3-H14 0°; O1-C2-C4-C5 -9°; C2-C4-C5-O6 62°; C4-C5-O6-H18 -63°; C4-C5-C7-C8 85°; hydrogen bond O6-H···O1 2.09 Å | 4.16
- 5: O1-C2-O3-H14 -1°; O1-C2-C4-C5 176°; C2-C4-C5-O6 66°; C4-C5-O6-H18 -68°; C4-C5-C7-C8 81° | 4.33

### O=C(O)C[C@@H](O)/C=C\C(=O)c1ccncc1

- 1: O1-C2-O3-H17 -1°; O1-C2-C4-C5 -8°; C2-C4-C5-O6 61°; C4-C5-O6-H21 -64°; C4-C5-C7-C8 87°; hydrogen bond O6-H···O1 2.08 Å | 0.00
- 2: O1-C2-O3-H17 1°; O1-C2-C4-C5 9°; C2-C4-C5-O6 -61°; C4-C5-O6-H21 59°; C4-C5-C7-C8 78°; hydrogen bond O6-H···O1 2.10 Å | 1.06
- 3: O1-C2-O3-H17 0°; O1-C2-C4-C5 1°; C2-C4-C5-O6 177°; C4-C5-O6-H21 -170°; C4-C5-C7-C8 164°; hydrogen bond O6-H···O10 2.01 Å | 1.39
- 4: O1-C2-O3-H17 -178°; O1-C2-C4-C5 140°; C2-C4-C5-O6 65°; C4-C5-O6-H21 -169°; C4-C5-C7-C8 167°; hydrogen bond O3-H···O6 1.80 Å; hydrogen bond O6-H···O10 1.91 Å | 1.87
- 5: O1-C2-O3-H17 0°; O1-C2-C4-C5 99°; C2-C4-C5-O6 -180°; C4-C5-O6-H21 -170°; C4-C5-C7-C8 165°; hydrogen bond O6-H···O10 2.01 Å | 2.21